**Geometry (computed, gas phase, Å, at the energy minimum)**

16
C6H8N2
H -2.1109 0.0709 2.0168
H 0.0014 -1.1348 1.9870
H -2.3192 0.7133 -0.4969
H 2.6760 -0.3991 -0.0404
H 0.5783 0.4982 2.3523
C 1.4875 -0.3927 -1.7859
H -0.3645 -0.1959 -2.9373
H 2.2778 -0.5307 -2.5016
C 0.0542 -0.1075 1.6145
N -1.6798 0.0611 -0.0662
C -0.4110 0.0133 -0.6925
C 0.5952 -0.0565 0.2247
C -1.3604 0.4548 1.3301
N 1.7591 -0.3470 -0.4393
C 0.1351 -0.1921 -1.9848
H -1.3187 1.5446 1.4196

Structure: c1cc2c([nH]1)CCN2

19
C7H10N2
C -1.0339 -1.5534 -0.8091
C 0.7727 2.4354 0.6386
H -0.7053 -1.3658 -1.8334
C -0.4423 0.6315 0.1017
C 1.6450 1.3845 0.4995
H -0.1606 -2.2456 0.8831
H 0.9461 3.4666 0.8878
H -2.1826 -0.4733 0.6789
C 1.2599 -1.1862 -0.1074
C -1.5970 -0.2515 -0.2187
H -1.8130 -2.3138 -0.8490
C 0.8696 0.2367 0.1629
H 2.7129 1.4358 0.6271
H 1.9872 -1.5412 0.6230
H -1.3301 2.5223 0.4262
H 1.7326 -1.2746 -1.0894
N 0.1097 -2.0943 -0.0816
N -0.4955 1.9689 0.3957
H -2.2750 0.2180 -0.9362

Structure: c1cc2c([nH]1)CCNC2

15
C6H7NS
C 1.2159 -1.3956 -1.3979
H -2.1947 -0.1932 0.8127
S 0.7544 1.9912 0.6453
H 2.6599 0.2380 -1.5831
H 1.5593 -2.1881 -2.0379
H -1.2309 2.0400 2.0167
H -0.5601 -2.3167 -0.7137
C 0.8497 0.4998 -0.2747
C 1.7493 -0.1476 -1.1611
C -0.1823 -0.3565 -0.0055
C -1.1602 0.0682 1.0352
C -0.9911 1.5977 1.0537
H -0.9015 -0.3614 2.0077
H -1.6168 2.0465 0.2838
N 0.0491 -1.5224 -0.6812

Structure: c1cc2c([nH]1)CCS2

18
C7H9NS
C -0.4726 0.4921 0.5137
C -2.4846 0.0994 -0.3977
H -1.7491 -1.0304 -2.1148
C 2.1095 -0.6413 -0.0067
H 1.8870 -1.3989 0.7461
C -1.5462 -0.4858 -1.2083
H -2.2608 1.1968 1.3945
H 0.5061 0.3953 2.4216
H 0.3259 2.0279 1.7762
C 1.0777 -0.6741 -1.1256
S 2.1902 0.9739 0.8050
N -1.8242 0.6905 0.6482
H 1.0172 -1.6896 -1.5247
H 1.4113 -0.0271 -1.9400
H -3.5555 0.1469 -0.4767
H 3.1135 -0.8244 -0.3860
C 0.5213 0.9894 1.5052
C -0.2665 -0.2407 -0.6301

Structure: c1cc2c([nH]1)CSCC2